Bonds broken and formed, computed (gas phase, 298.15 K, bond dissociation enthalpies in kJ/mol, from a machine-learned potential, ±1.9 kJ/mol):

CC(=O)CC(O)S + hydrogen chloride, Cl → CC(=O)CC(O)Cl + hydrogen sulfide, S
Broken: C-S in CC(=O)CC(O)S 295.7, Cl-H in hydrogen chloride, Cl 431.1
Formed: C-Cl in CC(=O)CC(O)Cl 348.2, S-H in hydrogen sulfide, S 380.5
ΔH = 726.8 - 728.7 = -1.9 kJ/mol